## Electron affinities of radicals, computed (isolated molecules, 298.15 K, machine-learned potential, ±2 kJ/mol)

| radical | anion | electron affinity (kJ/mol) |
| --- | --- | --- |
| [CH2]C(=O)NC(O)(CS)OC | [CH2-]C(=O)NC(O)(CS)OC | 222.9 |
| [CH2]C(=O)NCC(O)(OC)C(F)F | [CH2-]C(=O)NCC(O)(OC)C(F)F | 230.5 |
| [CH2]C(=O)OCC(O)(OC)C1CCC1 | [CH2-]C(=O)OCC(O)(OC)C1CCC1 | 231.3 |
| COC([O])(COC(F)(F)F)[Si](C)(C)C | COC([O-])(COC(F)(F)F)[Si](C)(C)C | 235.3 |
| [CH2]S(=O)(=O)CC(O)(OC)OC | [CH2-]S(=O)(=O)CC(O)(OC)OC | 246.2 |
| COC(O)([CH]S(C)(=O)=O)[Si](C)(C)C | COC(O)([CH-]S(C)(=O)=O)[Si](C)(C)C | 246.7 |
| [CH2]S(=O)(=O)C(O)(CSC)OC | [CH2-]S(=O)(=O)C(O)(CSC)OC | 249.7 |
| COC([O])(CS(C)(=O)=O)[Si](C)(C)C | COC([O-])(CS(C)(=O)=O)[Si](C)(C)C | 255.7 |
| COC([O])(CSC)C(C)C | COC([O-])(CSC)C(C)C | 257.5 |
| COC(O)(C[S])NC(C)=O | COC(O)(C[S-])NC(C)=O | 258.2 |
| COC(O)([CH]S(C)(=O)=O)OC | COC(O)([CH-]S(C)(=O)=O)OC | 258.9 |
| COC(O)(CO)C[S] | COC(O)(CO)C[S-] | 265.5 |
| [CH2]S(=O)(=O)CC(O)(OC)[Si](C)(C)C | [CH2-]S(=O)(=O)CC(O)(OC)[Si](C)(C)C | 266.9 |
| COC([O])(COC(C)=O)C1CCC1 | COC([O-])(COC(C)=O)C1CCC1 | 270.9 |
| COC([O])(CO)Cc1ccco1 | COC([O-])(CO)Cc1ccco1 | 285.4 |
| COC([O])(CO)CS | COC([O-])(CO)CS | 308.5 |
| COC([O])(CNC(C)=O)C(F)F | COC([O-])(CNC(C)=O)C(F)F | 312.1 |
| COC(O)(C[N]C(C)=O)C(F)F | COC(O)(C[N-]C(C)=O)C(F)F | 333.1 |
| COC(O)(CS)[N]C(C)=O | COC(O)(CS)[N-]C(C)=O | 337.6 |
| COC([O])(CS)NC(C)=O | COC([O-])(CS)NC(C)=O | 339.3 |
| COC(O)(C[N]C(C)=O)C(=O)O | COC(O)(C[N-]C(C)=O)C(=O)O | 360.3 |
| COC([O])(CS(C)(=O)=O)OC | COC([O-])(CS(C)(=O)=O)OC | 367.2 |
| COC(O)(CNC(C)=O)C([O])=O | COC(O)(CNC(C)=O)C(=O)[O-] | 434.9 |